Relaxed molecules, computed positions (Å). Atoms in no particular order

atom x y z
H1 -0.56 -1.66 -0.26
C2 -0.83 -0.10 1.69
H3 1.77 0.31 -0.48
H4 1.12 -2.05 0.11
C5 -1.97 0.99 3.38
H6 -2.06 1.91 2.81
H7 -2.87 0.40 3.25
H8 1.61 -0.05 -4.24
C9 0.39 -1.25 0.07
C10 1.47 0.42 -3.27
O11 -1.71 0.17 0.90
H12 -1.81 1.21 4.43
O13 -0.81 0.25 2.97
O14 0.92 -1.79 -2.55
H15 2.38 0.91 -2.95
H16 0.70 1.19 -3.34
O17 0.27 -0.79 1.43
C18 1.06 -0.62 -2.26
C19 0.84 -0.13 -0.84
H20 0.10 0.67 -0.86

Bonds of each atom but hydrogen, with their lengths:
C2: O11 1.21, O13 1.33, O17 1.32
C5: H6 1.09, H7 1.08, H12 1.08, O13 1.44
C9: H1 1.09, H4 1.08, O17 1.44, C19 1.51
C10: H8 1.09, H15 1.08, H16 1.09, C18 1.51
O11: C2 1.21
O13: C2 1.33, C5 1.44
O14: C18 1.21
O17: C2 1.32, C9 1.44
C18: C10 1.51, O14 1.21, C19 1.52
C19: H3 1.09, C9 1.51, C18 1.52, H20 1.09

Double bonds: C2=O11, O14=C18

SMILES: COC(=O)OCCC(C)=O

Atoms in the order of the SMILES: C5, O13, C2, O11, O17, C9, C19, C18, C10, O14


atom x y z
H1 2.39 0.28 -2.92
H2 -1.36 1.17 0.80
H3 0.66 0.35 -3.26
C4 -2.27 -0.87 2.47
Si5 1.06 0.21 -0.83
H6 -2.92 -1.46 0.55
H7 3.32 -0.25 0.07
C8 1.02 2.04 -0.50
H9 -1.56 -1.34 4.57
C10 -1.89 -1.12 3.58
H11 0.18 2.51 -1.02
C12 2.32 -0.64 0.25
H13 0.93 2.26 0.57
H14 -0.77 -1.58 -0.49
H15 2.34 -1.72 0.06
C16 1.42 -0.12 -2.63
H17 1.94 2.52 -0.86
O18 -1.75 0.22 -1.04
H19 2.09 -0.50 1.31
H20 -3.61 0.05 1.14
H21 1.42 -1.19 -2.85
C22 -1.63 0.21 0.37
C23 -0.63 -0.50 -0.44
C24 -2.70 -0.55 1.11

Bonds of each atom but hydrogen, with their lengths:
C4: C10 1.20, C24 1.46
Si5: C8 1.86, C12 1.86, C16 1.87, C23 1.87
C8: Si5 1.86, H11 1.09, H13 1.10, H17 1.10
C10: C4 1.20, H9 1.07
C12: Si5 1.86, H7 1.09, H15 1.10, H19 1.09
C16: H1 1.09, H3 1.09, Si5 1.87, H21 1.09
O18: C22 1.42, C23 1.46
C22: H2 1.09, O18 1.42, C23 1.47, C24 1.51
C23: Si5 1.87, H14 1.09, O18 1.46, C22 1.47
C24: C4 1.46, H6 1.09, H20 1.09, C22 1.51

Triple bond: C4#C10

SMILES: C#CC[C@@H]1O[C@H]1[Si](C)(C)C

Atoms in the order of the SMILES: C10, C4, C24, C22, O18, C23, Si5, C16, C8, C12


atom x y z
H1 -0.44 -0.53 -2.54
H2 -1.19 -1.71 2.88
H3 -0.57 2.20 0.00
O4 -2.70 1.73 1.59
N5 -1.85 1.15 2.22
H6 -2.07 -1.71 0.63
H7 2.18 -1.25 -2.94
O8 1.65 0.59 -0.29
C9 0.41 -0.28 -1.93
H10 -1.64 0.92 -0.54
H11 0.15 0.81 1.96
C12 -0.70 1.12 -0.03
H13 0.31 -1.92 1.00
H14 3.52 -0.11 -0.85
C15 0.39 0.47 -0.80
C16 2.48 -0.11 -1.12
Si17 -0.94 -1.31 1.49
C18 -0.76 0.58 1.40
C19 1.78 -0.66 -2.14

Bonds of each atom but hydrogen, with their lengths:
O4: N5 1.21
N5: O4 1.21, C18 1.48
O8: C15 1.36, C16 1.37
C9: H1 1.08, C15 1.36, C19 1.44
C12: H3 1.09, H10 1.09, C15 1.48, C18 1.53
C15: O8 1.36, C9 1.36, C12 1.48
C16: O8 1.37, H14 1.07, C19 1.35
Si17: H2 1.47, H6 1.48, H13 1.47, C18 1.90
C18: N5 1.48, H11 1.09, C12 1.53, Si17 1.90
C19: H7 1.07, C9 1.44, C16 1.35

Double bond: O4=N5
Aromatic bonds: O8:C15, O8:C16, C9:C15, C9:C19, C16:C19

C18 [C@@H]: H11, Si17, C12 clockwise seen from N5

SMILES: O=N[C@@H]([SiH3])Cc1ccco1

Atoms in the order of the SMILES: O4, N5, C18, Si17, C12, C15, C9, C19, C16, O8